Isomers, calculated (isolated molecules, 298.15 K):

C14H12F4 (±0.3 kcal/mol)

isomer: enthalpy above the lowest of these (kcal/mol)
- FC[C@@H]1C=C[C@@H](c2ccc(C(F)(F)F)cc2)C=C1: 0.3
- FC[C@@H]1C=C[C@H](c2ccc(C(F)(F)F)cc2)C=C1: 0.0

C14H18N2OS3 (±0.3 kcal/mol)

- C#C[C@H]1C[C@H](S)N[C@@H](/C=C\[C@@H](O)Cc2csnc2S)C1: 1.8
- C#C[C@H]1C[C@H](S)N[C@@H](/C=C\[C@H](O)Cc2csnc2S)C1: 1.9
- C#C[C@H]1C[C@H](/C=C\[C@H](O)Cc2csnc2S)N[C@H](S)C1: 0.0
- C#C[C@H]1C[C@@H](S)N[C@H](/C=C\[C@H](O)Cc2csnc2S)C1: 4.5

C4H8OS2 (±0.3 kcal/mol)

- CS/C=C/OCS: 30.0
- C[S@](=O)[C@@H]1C[C@H]1S: 39.6
- CSCC(=O)SC: 1.1
- CSCSC(C)=O: 0.0

C6H9NO3 (±0.5 kcal/mol)

- C#CCOC(=O)OCCN: 33.9
- C#CCCOC(=O)OCN: 25.3
- COC(=O)COCCC#N: 7.9
- CC(=O)OCOCCC#N: 0.0
- N#CCCOCOCC=O: 25.5
- CC#CCOC(=O)OCN: 24.8
- C#CCOCOCC(N)=O: 40.9
- C=CCOC(=O)NCC=O: 3.4

C17H20N2O2S (±0.9 kcal/mol)

- O=S(=O)(Nc1ccc2ccccc2c1)[C@H]1C[C@H]2CCN[C@H]2C1: 27.9
- CCCC(=O)Nc1cc(SC)cc2cc(NC(C)=O)ccc12: 0.0
- NCc1cccc(CC[C@H]2CCCS2)c1C(=O)c1ccno1: 64.2
- O=C(C[C@H]1CCN[C@H]2COC[C@H]2C1)c1cccc2nscc12: 47.2

C5H11NO (±0.17 kcal/mol)

- CCO/C=C\CN: 1.8
- CCO/C=C/CN: 0.0